## Calculated bond strengths (isolated molecules, 298.15 K, from a machine-learned potential, ±0.5 kcal/mol)

### CC(C)(C)C1NC1[N+](=O)[O-]

bond: radicals formed, bond dissociation enthalpy (kcal/mol)
C-N: CC(C)(C)C1[CH]N1 + O=[N+][O-], 68.7
C-C: [CH3] + C[C](C)C1NC1[N+](=O)[O-], 85.2
C-C: C[C](C)C + O=[N+]([O-])C1[CH]N1, 95.3
N-H: CC(C)(C)C1[N]C1[N+](=O)[O-] + [H], 99.4
C-H: [CH2]C(C)(C)C1NC1[N+](=O)[O-] + [H], 102.2
C-H: CC(C)(C)[C]1NC1[N+](=O)[O-] + [H], 104.7
C-H: CC(C)(C)C1N[C]1[N+](=O)[O-] + [H], 106.8

### CC(C)C1NC1C(F)F

C-C: [CH3] + C[CH]C1NC1C(F)F, 86.4
C-C: C[CH]C + FC(F)C1[CH]N1, 95.0
C-H: C[C](C)C1NC1C(F)F + [H], 95.4
N-H: CC(C)C1[N]C1C(F)F + [H], 96.1
C-H: CC(C)C1NC1[C](F)F + [H], 100.1
C-C: CC(C)C1[CH]N1 + F[CH]F, 100.5
C-H: [CH2]C(C)C1NC1C(F)F + [H], 102.0
C-H: CC(C)[C]1NC1C(F)F + [H], 103.7
C-H: CC(C)C1N[C]1C(F)F + [H], 104.8
C-F: CC(C)C1NC1[CH]F + [F], 117.8

### CC(C)C1NC1CN

C-N: [CH2]C1NC1C(C)C + [NH2], 83.8
C-C: [CH3] + C[CH]C1NC1CN, 86.1
C-C: CC(C)C1[CH]N1 + [CH2]N, 89.3
C-H: CC(C)C1NC1[CH]N + [H], 90.8
C-C: C[CH]C + NCC1[CH]N1, 94.6
N-H: CC(C)C1[N]C1CN + [H], 94.9
C-H: C[C](C)C1NC1CN + [H], 96.3
N-H: CC(C)C1NC1C[NH] + [H], 100.2
C-H: [CH2]C(C)C1NC1CN + [H], 101.6
C-H: CC(C)[C]1NC1CN + [H], 102.9
C-H: CC(C)C1N[C]1CN + [H], 104.5